Bonds broken and formed, computed (isolated molecules, 298.15 K, bond dissociation enthalpies in kJ/mol, ±2 kJ/mol)

C=Cc1nc(Br)cs1 + ammonia (N) → NBr + C=Cc1nccs1; broken Br-C in C=Cc1nc(Br)cs1 343.5, N-H in ammonia (N) 448.6; formed Br-N in NBr 217.8, C-H in C=Cc1nccs1 479.2; ΔH 792.1 - 697.0 = 95.1 kJ/mol